## Effects of one substituent (computed, isolated molecules, 298.15 K, machine-learned potential, ±0.5 kcal/mol)

### Bond dissociation enthalpy

substituent: molecule, product, bond dissociation enthalpy (kcal/mol)
carbamoyl: NCc1ccc(C(N)=O)s1, NCc1c[c]c(C(N)=O)s1 + [H], 114.6
2-oxopropyl: CC(=O)Cc1ccc(CN)s1, CC(=O)Cc1[c]cc(CN)s1 + [H], 115.1
hydroxymethyl: NCc1ccc(CO)s1, NCc1c[c]c(CO)s1 + [H], 115.1
carboxymethyl: NCc1ccc(CC(=O)O)s1, NCc1c[c]c(CC(=O)O)s1 + [H], 115.2
H: NCc1cccs1, NCc1c[c]cs1 + [H], 115.2
2-thienyl: NCc1ccc(-c2cccs2)s1, NCc1c[c]c(-c2cccs2)s1 + [H], 115.3
methylthio: CSc1ccc(CN)s1, CSc1[c]cc(CN)s1 + [H], 115.8
methoxy: COc1ccc(CN)s1, COc1[c]cc(CN)s1 + [H], 115.9

### Deprotonation enthalpy

substituent: molecule, product, deprotonation enthalpy (kcal/mol)
nitro: O=CCC(=O)C(=O)C[N+](=O)[O-], O=CCC(=O)C(=O)[CH-][N+](=O)[O-], 316.8
4-nitrophenyl: O=CCC(=O)C(=O)Cc1ccc([N+](=O)[O-])cc1, O=CCC(=O)C(=O)[CH-]c1ccc([N+](=O)[O-])cc1, 318.7
methylsulfinyl: CS(=O)CC(=O)C(=O)CC=O, CS(=O)[CH-]C(=O)C(=O)CC=O, 329.2
4-methylphenyl: Cc1ccc(CC(=O)C(=O)CC=O)cc1, Cc1ccc([CH-]C(=O)C(=O)CC=O)cc1, 332.8
cyanomethyl: N#CCCC(=O)C(=O)CC=O, N#CC[CH-]C(=O)C(=O)CC=O, 334.7
hydroxy: O=CCC(=O)C(=O)CO, O=CCC(=O)C(=O)[CH-]O, 336.3
2-hydroxyethyl: O=CCC(=O)C(=O)CCCO, O=CCC(=O)C(=O)[CH-]CCO, 339.5
H: CC(=O)C(=O)CC=O, [CH2-]C(=O)C(=O)CC=O, 346.2

### Loss of hydrogen from the alcohol

substituent: molecule, product, reaction enthalpy (kcal/mol)
hydroxy: CC(C)(C)COC(=O)C(O)O, CC(C)(C)COC(=O)C(=O)O + [H][H], 7.2
acetamido: CC(=O)NC(O)C(=O)OCC(C)(C)C, CC(=O)NC(=O)C(=O)OCC(C)(C)C + [H][H], 10.8
methylthio: CSC(O)C(=O)OCC(C)(C)C, CSC(=O)C(=O)OCC(C)(C)C + [H][H], 13.3
cyclopropyl: CC(C)(C)COC(=O)C(O)C1CC1, CC(C)(C)COC(=O)C(=O)C1CC1 + [H][H], 18.9
phenyl: CC(C)(C)COC(=O)C(O)c1ccccc1, CC(C)(C)COC(=O)C(=O)c1ccccc1 + [H][H], 20.9
bromo: CC(C)(C)COC(=O)C(O)Br, CC(C)(C)COC(=O)C(=O)Br + [H][H], 21.3
tert-butyl: CC(C)(C)COC(=O)C(O)C(C)(C)C, CC(C)(C)COC(=O)C(=O)C(C)(C)C + [H][H], 22.5
cyano: CC(C)(C)COC(=O)C(O)C#N, CC(C)(C)COC(=O)C(=O)C#N + [H][H], 27.0